Relaxed molecules: calculated positions (Å); atoms in the order of the SMILES, hydrogens last

# Nc1ccc([C@@H](O)/C=C/C(=O)C(F)(F)F)cc1

27
Nc1ccc([C@@H](O)/C=C/C(=O)C(F)(F)F)cc1
N -3.181 1.368 -3.340
C -2.421 0.708 -2.377
C -3.010 -0.216 -1.514
C -2.233 -0.916 -0.600
C -0.861 -0.708 -0.520
C -0.012 -1.463 0.478
O 1.065 -2.149 -0.142
C 0.552 -0.530 1.498
C 1.857 -0.326 1.698
C 2.294 0.636 2.723
O 1.574 1.308 3.421
C 3.824 0.754 2.885
F 4.160 1.621 3.821
F 4.379 1.140 1.731
F 4.343 -0.437 3.204
C -0.274 0.219 -1.382
C -1.039 0.914 -2.304
H -4.156 1.464 -3.112
H -2.788 2.235 -3.662
H -4.076 -0.395 -1.570
H -2.705 -1.633 0.060
H -0.661 -2.176 1.003
H 0.715 -2.593 -0.917
H -0.167 0.019 2.096
H 2.601 -0.859 1.127
H 0.793 0.391 -1.331
H -0.570 1.622 -2.974

# C[Si](C)(C)C[C@@H](S)C=O

23
C[Si](C)(C)C[C@@H](S)C=O
C -1.076 1.637 -0.665
Si -0.744 -0.200 -0.614
C -1.076 -0.946 -2.292
C -1.819 -1.004 0.683
C 1.068 -0.545 -0.205
C 1.517 -0.135 1.195
S 3.224 -0.734 1.446
C 1.574 1.360 1.350
O 1.067 1.965 2.264
H -0.415 2.142 -1.371
H -2.102 1.822 -0.987
H -0.946 2.106 0.311
H -0.883 -2.019 -2.295
H -0.446 -0.491 -3.057
H -2.116 -0.794 -2.586
H -1.670 -0.546 1.663
H -2.874 -0.897 0.427
H -1.604 -2.070 0.773
H 1.230 -1.621 -0.324
H 1.709 -0.059 -0.949
H 0.875 -0.550 1.968
H 3.362 -0.300 2.706
H 2.148 1.880 0.562

# O=C(O)/C=C/[C@@H](O)Cl

13
O=C(O)/C=C/[C@@H](O)Cl
O 1.460 -1.439 -1.782
C 1.084 -0.300 -1.685
O 1.331 0.636 -2.624
C 0.309 0.264 -0.559
C -0.053 -0.531 0.446
C -0.836 -0.062 1.620
O -1.095 1.289 1.524
Cl -2.382 -1.019 1.676
H 1.833 0.193 -3.319
H 0.052 1.311 -0.586
H 0.216 -1.578 0.431
H -0.340 -0.328 2.553
H -1.580 1.564 2.305

# CN(CCN)C(=O)CCc1ccccc1

33
CN(CCN)C(=O)CCc1ccccc1
C -1.781 -1.057 -0.542
N -0.491 -1.698 -0.326
C 0.191 -2.326 -1.451
C 1.218 -1.413 -2.115
N 0.703 -0.180 -2.694
C 0.139 -1.724 0.876
O 1.257 -2.212 1.005
C -0.558 -1.122 2.081
C 0.225 0.101 2.579
C 0.242 1.199 1.553
C -0.813 2.109 1.460
C -0.831 3.081 0.466
C 0.211 3.157 -0.452
C 1.271 2.261 -0.367
C 1.285 1.288 0.629
H -2.588 -1.585 -0.031
H -1.771 -0.018 -0.216
H -1.990 -1.069 -1.607
H -0.569 -2.626 -2.174
H 0.694 -3.220 -1.084
H 1.719 -1.981 -2.900
H 1.974 -1.154 -1.375
H -0.035 -0.372 -3.358
H 0.319 0.418 -1.973
H -0.551 -1.894 2.851
H -1.592 -0.848 1.882
H 1.242 -0.217 2.804
H -0.229 0.459 3.504
H -1.624 2.055 2.175
H -1.653 3.781 0.413
H 0.202 3.913 -1.224
H 2.082 2.310 -1.080
H 2.104 0.584 0.691

# CC(=O)Cc1nccc(O)n1

19
CC(=O)Cc1nccc(O)n1
C 0.062 0.112 -2.452
C 0.723 -1.134 -1.929
O 1.601 -1.705 -2.532
C 0.212 -1.688 -0.602
C -0.163 -0.621 0.379
N -1.450 -0.325 0.518
C -1.734 0.666 1.381
C -0.773 1.349 2.090
C 0.543 0.947 1.856
O 1.540 1.561 2.505
N 0.857 -0.020 1.014
H 0.357 0.962 -1.833
H 0.369 0.286 -3.478
H -1.023 0.027 -2.378
H 0.988 -2.332 -0.196
H -0.677 -2.280 -0.823
H -2.782 0.909 1.496
H -1.006 2.142 2.781
H 2.357 1.145 2.205

# C=C[C@@H](CN)OC(=O)C[C@@H]1CO1

25
C=C[C@@H](CN)OC(=O)C[C@@H]1CO1
C -1.437 2.655 2.546
C -0.954 1.436 2.309
C -0.045 1.128 1.168
C 1.345 0.690 1.622
N 2.252 0.291 0.564
O -0.610 0.013 0.435
C -0.795 0.173 -0.882
O -0.637 1.202 -1.488
C -1.168 -1.133 -1.539
C -0.015 -1.559 -2.406
C 0.433 -2.947 -2.455
O 1.153 -1.974 -1.691
H -2.062 2.856 3.405
H -1.215 3.480 1.884
H -1.186 0.613 2.974
H 0.024 1.978 0.491
H 1.235 -0.147 2.316
H 1.784 1.515 2.184
H 1.906 -0.527 0.077
H 2.352 1.026 -0.123
H -2.051 -0.970 -2.156
H -1.376 -1.890 -0.787
H 0.198 -0.911 -3.247
H -0.090 -3.690 -1.867
H 0.954 -3.309 -3.333

# COCCN(C)/C=C/C1CC1

28
COCCN(C)/C=C/C1CC1
C 2.259 2.835 0.546
O 1.881 1.994 -0.519
C 2.163 0.642 -0.236
C 1.693 -0.214 -1.395
N 0.257 -0.282 -1.573
C -0.399 0.873 -2.142
C -0.436 -0.997 -0.617
C -1.704 -0.800 -0.217
C -2.389 -1.689 0.752
C -1.630 -2.340 1.874
C -2.600 -1.228 2.171
H 2.009 3.854 0.262
H 1.723 2.574 1.463
H 3.334 2.769 0.739
H 3.243 0.505 -0.086
H 1.652 0.336 0.687
H 2.064 -1.229 -1.239
H 2.139 0.162 -2.317
H 0.261 1.328 -2.877
H -1.318 0.558 -2.637
H -0.646 1.629 -1.389
H 0.129 -1.819 -0.192
H -2.284 0.019 -0.625
H -3.203 -2.280 0.350
H -1.907 -3.343 2.158
H -0.580 -2.114 1.968
H -2.183 -0.267 2.435
H -3.530 -1.478 2.659

# C#C/C=C/C=C/C=C/C#C

18
C#C/C=C/C=C/C=C/C#C
C 2.605 -0.427 -4.776
C 1.752 -0.264 -3.936
C 0.731 -0.066 -2.969
C 0.941 -0.155 -1.640
C -0.100 0.046 -0.665
C 0.102 -0.044 0.667
C -0.938 0.158 1.641
C -0.730 0.066 2.970
C -1.753 0.263 3.936
C -2.609 0.425 4.773
H 3.360 -0.575 -5.508
H -0.261 0.166 -3.341
H 1.936 -0.386 -1.277
H -1.093 0.281 -1.035
H 1.095 -0.279 1.037
H -1.931 0.395 1.277
H 0.259 -0.172 3.343
H -3.366 0.568 5.504